**Enthalpies of homolysis (computed, gas phase, 298.15 K, some bonds left out, machine-learned potential, ±2 kJ/mol)**

**C#CC1C(=O)NC(=O)C1c1ccc(Cl)cc1**

| bond | radicals formed | enthalpy of homolysis (kJ/mol) |
| --- | --- | --- |
| C-C | [C]#C + O=C1[CH]C(c2ccc(Cl)cc2)C(=O)N1 | 487.3 |
| C-C | C#CC1[CH]C(=O)NC1=O + Clc1cc[c]cc1 | 411.8 |
| C-Cl | C#CC1C(=O)NC(=O)C1c1cc[c]cc1 + chlorine atom ([Cl]) | 405.7 |
| C-H | [C]#CC1C(=O)NC(=O)C1c1ccc(Cl)cc1 + hydrogen atom ([H]) | 560.4 |
| C-H | C#C[C]1C(=O)NC(=O)C1c1ccc(Cl)cc1 + hydrogen atom ([H]) | 346.4 |
| C-H | C#CC1[C](c2ccc(Cl)cc2)C(=O)NC1=O + hydrogen atom ([H]) | 341.5 |
| C-H | C#CC1C(=O)NC(=O)C1c1[c]cc(Cl)cc1 + hydrogen atom ([H]) | 470.3 |
| C-H | C#CC1C(=O)NC(=O)C1c1c[c]c(Cl)cc1 + hydrogen atom ([H]) | 479.9 |

**C#CCC1C(=O)NC(=O)C1Br**

| bond | radicals formed | enthalpy of homolysis (kJ/mol) |
| --- | --- | --- |
| C-C | [C]#C + [CH2]C1C(=O)NC(=O)C1Br | 527.7 |
| C-C | C#C[CH2] + O=C1[CH]C(Br)C(=O)N1 | 306.8 |
| C-Br | C#CCC1[CH]C(=O)NC1=O + bromine atom ([Br]) | 258.3 |
| C-H | [C]#CCC1C(=O)NC(=O)C1Br + hydrogen atom ([H]) | 557.9 |
| C-H | C#C[CH]C1C(=O)NC(=O)C1Br + hydrogen atom ([H]) | 378.0 |
| C-H | C#CC[C]1C(=O)NC(=O)C1Br + hydrogen atom ([H]) | 380.7 |
| N-H | C#CCC1C(=O)[N]C(=O)C1Br + hydrogen atom ([H]) | 514.7 |
| C-H | C#CCC1[C](Br)C(=O)NC1=O + hydrogen atom ([H]) | 379.8 |

**C#CCC1C(=O)NC(=O)C1C(F)(F)F**

| bond | radicals formed | enthalpy of homolysis (kJ/mol) |
| --- | --- | --- |
| C-C | [C]#C + [CH2]C1C(=O)NC(=O)C1C(F)(F)F | 528.5 |
| C-C | C#C[CH2] + O=C1[CH]C(C(F)(F)F)C(=O)N1 | 317.7 |
| C-C | C#CCC1[CH]C(=O)NC1=O + F[C](F)F | 384.4 |
| C-F | C#CCC1C(=O)NC(=O)C1[C](F)F + fluorine atom ([F]) | 529.6 |
| C-H | [C]#CCC1C(=O)NC(=O)C1C(F)(F)F + hydrogen atom ([H]) | 559.3 |
| C-H | C#C[CH]C1C(=O)NC(=O)C1C(F)(F)F + hydrogen atom ([H]) | 379.1 |
| C-H | C#CC[C]1C(=O)NC(=O)C1C(F)(F)F + hydrogen atom ([H]) | 394.7 |
| N-H | C#CCC1C(=O)[N]C(=O)C1C(F)(F)F + hydrogen atom ([H]) | 515.9 |
| C-H | C#CCC1[C](C(F)(F)F)C(=O)NC1=O + hydrogen atom ([H]) | 411.2 |

**C#CCC1CC(=O)NC1=O**

| bond | radicals formed | enthalpy of homolysis (kJ/mol) |
| --- | --- | --- |
| C-C | [C]#C + [CH2]C1CC(=O)NC1=O | 526.3 |
| C-C | C#C[CH2] + O=C1[CH]CC(=O)N1 | 307.5 |
| C-H | [C]#CCC1CC(=O)NC1=O + hydrogen atom ([H]) | 558.7 |
| C-H | C#C[CH]C1CC(=O)NC1=O + hydrogen atom ([H]) | 376.2 |
| C-H | C#CC[C]1CC(=O)NC1=O + hydrogen atom ([H]) | 386.2 |
| C-H | C#CCC1[CH]C(=O)NC1=O + hydrogen atom ([H]) | 400.9 |
| N-H | C#CCC1CC(=O)[N]C1=O + hydrogen atom ([H]) | 515.4 |

**C=C(C)C1C(=O)NC(=O)C1c1ccc(N)cc1**

| bond | radicals formed | enthalpy of homolysis (kJ/mol) |
| --- | --- | --- |
| C-C | C=[C]C1C(=O)NC(=O)C1c1ccc(N)cc1 + methyl radical ([CH3]) | 421.4 |
| C-C | C=[C]C + Nc1ccc(C2[CH]C(=O)NC2=O)cc1 | 388.7 |
| C-C | C=C(C)C1[CH]C(=O)NC1=O + Nc1cc[c]cc1 | 411.2 |
| C-N | C=C(C)C1C(=O)NC(=O)C1c1cc[c]cc1 + amino radical ([NH2]) | 437.8 |
| C-H | [CH]=C(C)C1C(=O)NC(=O)C1c1ccc(N)cc1 + hydrogen atom ([H]) | 471.5 |
| C-H | [CH2]C(=C)C1C(=O)NC(=O)C1c1ccc(N)cc1 + hydrogen atom ([H]) | 373.6 |
| C-H | C=C(C)[C]1C(=O)NC(=O)C1c1ccc(N)cc1 + hydrogen atom ([H]) | 336.5 |
| C-H | C=C(C)C1[C](c2ccc(N)cc2)C(=O)NC1=O + hydrogen atom ([H]) | 327.4 |
| C-H | C=C(C)C1C(=O)NC(=O)C1c1[c]cc(N)cc1 + hydrogen atom ([H]) | 469.5 |
| C-H | C=C(C)C1C(=O)NC(=O)C1c1c[c]c(N)cc1 + hydrogen atom ([H]) | 474.2 |
| N-H | C=C(C)C1C(=O)NC(=O)C1c1ccc([NH])cc1 + hydrogen atom ([H]) | 381.3 |

**C=CC1C(=O)NC(=O)C1C#N**

| bond | radicals formed | enthalpy of homolysis (kJ/mol) |
| --- | --- | --- |
| C-C | vinyl radical ([CH]=C) + N#CC1[CH]C(=O)NC1=O | 405.6 |
| C-C | C=CC1[CH]C(=O)NC1=O + [C]#N | 458.8 |
| C-H | [CH]=CC1C(=O)NC(=O)C1C#N + hydrogen atom ([H]) | 464.2 |
| C-H | C=[C]C1C(=O)NC(=O)C1C#N + hydrogen atom ([H]) | 459.2 |
| C-H | C=C[C]1C(=O)NC(=O)C1C#N + hydrogen atom ([H]) | 335.7 |
| N-H | C=CC1C(=O)[N]C(=O)C1C#N + hydrogen atom ([H]) | 520.2 |
| C-H | C=CC1[C](C#N)C(=O)NC1=O + hydrogen atom ([H]) | 368.8 |

**C=CC1C(=O)NC(=O)C1OC**

| bond | radicals formed | enthalpy of homolysis (kJ/mol) |
| --- | --- | --- |
| C-C | vinyl radical ([CH]=C) + COC1[CH]C(=O)NC1=O | 404.9 |
| C-O | C=CC1[CH]C(=O)NC1=O + methoxy radical (C[O]) | 331.5 |
| C-O | C=CC1C(=O)NC(=O)C1[O] + methyl radical ([CH3]) | 362.2 |
| C-H | [CH]=CC1C(=O)NC(=O)C1OC + hydrogen atom ([H]) | 468.5 |
| C-H | C=[C]C1C(=O)NC(=O)C1OC + hydrogen atom ([H]) | 459.2 |
| C-H | C=C[C]1C(=O)NC(=O)C1OC + hydrogen atom ([H]) | 338.1 |
| C-H | C=CC1[C](OC)C(=O)NC1=O + hydrogen atom ([H]) | 358.6 |
| C-H | [CH2]OC1C(=O)NC(=O)C1C=C + hydrogen atom ([H]) | 407.9 |

**C=CC1C(=O)NC(=O)C1S**

| bond | radicals formed | enthalpy of homolysis (kJ/mol) |
| --- | --- | --- |
| C-C | vinyl radical ([CH]=C) + O=C1[CH]C(S)C(=O)N1 | 398.9 |
| C-S | C=CC1[CH]C(=O)NC1=O + sulfanyl radical ([SH]) | 286.1 |
| C-H | [CH]=CC1C(=O)NC(=O)C1S + hydrogen atom ([H]) | 465.7 |
| C-H | C=[C]C1C(=O)NC(=O)C1S + hydrogen atom ([H]) | 457.4 |
| C-H | C=C[C]1C(=O)NC(=O)C1S + hydrogen atom ([H]) | 330.4 |
| C-H | C=CC1[C](S)C(=O)NC1=O + hydrogen atom ([H]) | 348.0 |
| S-H | C=CC1C(=O)NC(=O)C1[S] + hydrogen atom ([H]) | 374.0 |